## Bond strengths, computed (gas phase, 298.15 K, machine-learned potential, ±0.5 kcal/mol)

### CCn1cccc1

bond  radicals formed       bond dissociation enthalpy (kcal/mol)
C-H   CCn1[c]ccc1 + [H]     119.6
C-H   CCn1c[c]cc1 + [H]     119.2
C-H   [CH2]Cn1cccc1 + [H]   102.3
C-H   C[CH]n1cccc1 + [H]    92.1
C-C   [CH3] + [CH2]n1cccc1  83.2
C-N   [CH2]C + C1=C[N]C=C1  79.9

### CCC=NCC(=O)O

bond  radicals formed          bond dissociation enthalpy (kcal/mol)
O-H   CCC=NCC([O])=O + [H]     110.5
C-O   CCC=NC[C]=O + [OH]       109.8
C-H   [CH2]CC=NCC(=O)O + [H]   101.7
C-H   CC[C]=NCC(=O)O + [H]     98.0
C-C   [CH2]C + [CH]=NCC(=O)O   91.8
C-H   C[CH]C=NCC(=O)O + [H]    88.5
C-H   CCC=N[CH]C(=O)O + [H]    83.6
C-C   [CH2]N=CCC + O=[C]O      80.2
C-C   [CH3] + [CH2]C=NCC(=O)O  78.6
C-N   CCC=[N] + [CH2]C(=O)O    69.9

### [SiH3][SiH2]CS

bond   radicals formed           bond dissociation enthalpy (kcal/mol)
C-H    [SiH3][SiH2][CH]S + [H]   89.2
Si-H   [SiH3][SiH]CS + [H]       89.1
Si-H   [SiH2][SiH2]CS + [H]      88.8
S-H    [SiH3][SiH2]C[S] + [H]    84.6
Si-Si  [SiH3] + [SiH2]CS         77.3
C-Si   [SiH2][SiH3] + [CH2]S     77.3
C-S    [CH2][SiH2][SiH3] + [SH]  71.8

### NS(=O)(=O)CCF

bond  radicals formed           bond dissociation enthalpy (kcal/mol)
C-F   [CH2]CS(N)(=O)=O + [F]    111.0
N-H   [NH]S(=O)(=O)CCF + [H]    107.1
C-H   NS(=O)(=O)[CH]CF + [H]    102.1
C-H   NS(=O)(=O)C[CH]F + [H]    99.4
C-C   [CH2]S(N)(=O)=O + [CH2]F  93.5
N-S   [NH2] + O=[S](=O)CCF      78.5
C-S   N[S](=O)=O + [CH2]CF      74.6

### CC(=O)OC1CC(C(=O)O)OC1=O

bond  radicals formed                     bond dissociation enthalpy (kcal/mol)
O-H   CC(=O)OC1CC(C([O])=O)OC1=O + [H]    111.4
C-O   CC(=O)OC1CC([C]=O)OC1=O + [OH]      109.5
C-O   C[C]=O + [O]C1CC(C(=O)O)OC1=O       100.3
C-H   CC(=O)OC1[CH]C(C(=O)O)OC1=O + [H]   98.8
C-H   [CH2]C(=O)OC1CC(C(=O)O)OC1=O + [H]  98.6
C-C   [CH3] + O=[C]OC1CC(C(=O)O)OC1=O     96.5
C-H   CC(=O)O[C]1CC(C(=O)O)OC1=O + [H]    93.6
C-H   CC(=O)OC1C[C](C(=O)O)OC1=O + [H]    88.6
C-C   CC(=O)OC1C[CH]OC1=O + O=[C]O        87.6
C-O   CC([O])=O + O=C1[CH]CC(C(=O)O)O1    80.9

### COCC=NCC(C)C

bond  radicals formed         bond dissociation enthalpy (kcal/mol)
C-H   [CH2]C(C)CN=CCOC + [H]  101.8
C-H   COCC=NC[C](C)C + [H]    97.2
C-H   COC[C]=NCC(C)C + [H]    96.5
C-H   [CH2]OCC=NCC(C)C + [H]  96.3
C-C   C[CH]CN=CCOC + [CH3]    89.3
C-H   COCC=N[CH]C(C)C + [H]   86.4
C-C   [CH2]OC + [CH]=NCC(C)C  85.0
C-O   [CH3] + CC(C)CN=CC[O]   83.5
C-H   CO[CH]C=NCC(C)C + [H]   82.0
C-C   [CH2]N=CCOC + C[CH]C    76.7
C-N   COCC=[N] + [CH2]C(C)C   75.6
C-O   C[O] + [CH2]C=NCC(C)C   72.5

### CS(=O)(=O)CC=CCS(C)(=O)=O

bond  radicals formed                      bond dissociation enthalpy (kcal/mol)
C-H   CS(=O)(=O)C[C]=CCS(C)(=O)=O + [H]    110.5
C-C   [CH2]S(C)(=O)=O + [CH]=CCS(C)(=O)=O  107.3
C-H   [CH2]S(=O)(=O)CC=CCS(C)(=O)=O + [H]  104.6
C-H   CS(=O)(=O)[CH]C=CCS(C)(=O)=O + [H]   89.9
C-S   [CH3] + CS(=O)(=O)CC=CC[S](=O)=O     73.8
C-S   C[S](=O)=O + [CH2]C=CCS(C)(=O)=O     59.7